Bond dissociation enthalpies of NCNC(=O)NCCl (calculated, gas phase, 298.15 K, ±0.5 kcal/mol)

{"bond": "C-N", "radicals_formed": "amino radical ([NH2]) + [CH2]NC(=O)NCCl", "bond_dissociation_enthalpy_kcal_per_mol": 83.6}
{"bond": "C-N", "radicals_formed": "[CH2]N + [NH]C(=O)NCCl", "bond_dissociation_enthalpy_kcal_per_mol": 88.6}
{"bond": "C-N", "radicals_formed": "[NH]CN + O=[C]NCCl", "bond_dissociation_enthalpy_kcal_per_mol": 96.3}
{"bond": "C-N", "radicals_formed": "NCN[C]=O + [NH]CCl", "bond_dissociation_enthalpy_kcal_per_mol": 94.2}
{"bond": "C-N", "radicals_formed": "[NH]C(=O)NCN + [CH2]Cl", "bond_dissociation_enthalpy_kcal_per_mol": 90.0}
{"bond": "C-Cl", "radicals_formed": "[CH2]NC(=O)NCN + chlorine atom ([Cl])", "bond_dissociation_enthalpy_kcal_per_mol": 79.1}
{"bond": "N-H", "radicals_formed": "[NH]CNC(=O)NCCl + hydrogen atom ([H])", "bond_dissociation_enthalpy_kcal_per_mol": 102.7}
{"bond": "C-H", "radicals_formed": "N[CH]NC(=O)NCCl + hydrogen atom ([H])", "bond_dissociation_enthalpy_kcal_per_mol": 92.9}
{"bond": "N-H", "radicals_formed": "NC[N]C(=O)NCCl + hydrogen atom ([H])", "bond_dissociation_enthalpy_kcal_per_mol": 103.4}
{"bond": "N-H", "radicals_formed": "NCNC(=O)[N]CCl + hydrogen atom ([H])", "bond_dissociation_enthalpy_kcal_per_mol": 104.6}
{"bond": "C-H", "radicals_formed": "NCNC(=O)N[CH]Cl + hydrogen atom ([H])", "bond_dissociation_enthalpy_kcal_per_mol": 95.0}